# Conformers, calculated (gas phase, atoms numbered as in the SMILES, hydrogens last, machine-learned potential, ±0.4 kJ/mol)

## CO[C@@H](C#N)Cc1ccc(C#N)cc1

| conformer | shape | ΔE (kJ/mol) |
| --- | --- | --- |
| 1 | C1-O2-C3-C4 65°; O2-C3-C6-C7 174°; C3-C6-C7-C8 91° | 0.00 |
| 2 | C1-O2-C3-C4 68°; O2-C3-C6-C7 67°; C3-C6-C7-C8 -82° | 0.01 |
| 3 | C1-O2-C3-C4 63°; O2-C3-C6-C7 -63°; C3-C6-C7-C8 85° | 0.07 |
| 4 | C1-O2-C3-C4 -59°; O2-C3-C6-C7 168°; C3-C6-C7-C8 90° | 6.42 |
| 5 | C1-O2-C3-C4 65°; O2-C3-C6-C7 72°; C3-C6-C7-C8 167° | 7.02 |

## ClC=C=CCCCl

| conformer | shape | ΔE (kJ/mol) |
| --- | --- | --- |
| 1 | C3-C4-C5-C6 1°; C4-C5-C6-Cl7 -180° | 0.00 |
| 2 | C3-C4-C5-C6 118°; C4-C5-C6-Cl7 64° | 0.53 |
| 3 | C3-C4-C5-C6 111°; C4-C5-C6-Cl7 177° | 1.72 |
| 4 | C3-C4-C5-C6 -120°; C4-C5-C6-Cl7 66° | 2.49 |

## CCC/C(=N/C[SiH3])OC

| conformer | shape | ΔE (kJ/mol) |
| --- | --- | --- |
| 1 | C1-C2-C3-C4 -179°; C2-C3-C4-N5 1°; C4-N5-C6-Si7 92°; C3-C4-O8-C9 -2° | 0.00 |
| 2 | C1-C2-C3-C4 73°; C2-C3-C4-N5 10°; C4-N5-C6-Si7 90°; C3-C4-O8-C9 1° | 0.39 |
| 3 | C1-C2-C3-C4 -73°; C2-C3-C4-N5 -9°; C4-N5-C6-Si7 90°; C3-C4-O8-C9 -1° | 0.78 |
| 4 | C1-C2-C3-C4 179°; C2-C3-C4-N5 98°; C4-N5-C6-Si7 91°; C3-C4-O8-C9 -21° | 1.74 |
| 5 | C1-C2-C3-C4 -178°; C2-C3-C4-N5 -101°; C4-N5-C6-Si7 88°; C3-C4-O8-C9 25° | 1.92 |

## CCC/C(=N\C[SiH3])OC

| conformer | shape | ΔE (kJ/mol) |
| --- | --- | --- |
| 1 | C1-C2-C3-C4 178°; C2-C3-C4-N5 88°; C4-N5-C6-Si7 96°; C3-C4-O8-C9 177° | 0.00 |
| 2 | C1-C2-C3-C4 -63°; C2-C3-C4-N5 109°; C4-N5-C6-Si7 93°; C3-C4-O8-C9 178° | 0.21 |
| 3 | C1-C2-C3-C4 61°; C2-C3-C4-N5 82°; C4-N5-C6-Si7 100°; C3-C4-O8-C9 177° | 1.31 |
| 4 | C1-C2-C3-C4 61°; C2-C3-C4-N5 -140°; C4-N5-C6-Si7 96°; C3-C4-O8-C9 179° | 1.81 |
| 5 | C1-C2-C3-C4 62°; C2-C3-C4-N5 -139°; C4-N5-C6-Si7 98°; C3-C4-O8-C9 178° | 1.82 |

## C=C[C@@H](F)C[C@H](C=C)C(=O)O

| conformer | shape | ΔE (kJ/mol) |
| --- | --- | --- |
| 1 | C1-C2-C3-F4 -4°; C2-C3-C5-C6 178°; C3-C5-C6-C7 -66°; C5-C6-C7-C8 109°; C5-C6-C9-O10 88° | 0.00 |
| 2 | C1-C2-C3-F4 131°; C2-C3-C5-C6 67°; C3-C5-C6-C7 -179°; C5-C6-C7-C8 121°; C5-C6-C9-O10 -113° | 2.58 |
| 3 | C1-C2-C3-F4 122°; C2-C3-C5-C6 -174°; C3-C5-C6-C7 -166°; C5-C6-C7-C8 120°; C5-C6-C9-O10 50° | 3.59 |
| 4 | C1-C2-C3-F4 -4°; C2-C3-C5-C6 -180°; C3-C5-C6-C7 -167°; C5-C6-C7-C8 119°; C5-C6-C9-O10 53° | 3.92 |
| 5 | C1-C2-C3-F4 -133°; C2-C3-C5-C6 -178°; C3-C5-C6-C7 -65°; C5-C6-C7-C8 109°; C5-C6-C9-O10 86° | 3.93 |

## CC(=O)N[C@@H]1CO[C@H](NC(C)=O)C1

| conformer | shape | ΔE (kJ/mol) |
| --- | --- | --- |
| 1 | C1-C2-N4-C5 -179°; C2-N4-C5-C6 -116°; O7-C8-N9-C10 -81°; C8-N9-C10-C11 175°; hydrogen bond N4-H···O12 2.07 Å | 0.00 |
| 2 | C1-C2-N4-C5 180°; C2-N4-C5-C6 66°; O7-C8-N9-C10 73°; C8-N9-C10-C11 13°; hydrogen bond N9-H···O3 2.04 Å | 6.92 |
| 3 | C1-C2-N4-C5 180°; C2-N4-C5-C6 -79°; O7-C8-N9-C10 163°; C8-N9-C10-C11 -167° | 7.58 |